Computed bond lengths and angles (isolated molecules, atoms numbered as in the SMILES, hydrogens last)

OB(O)C#C[C@H]1CCCCCO1:

bond	length (Å)
O1-B2	1.358
B2-O3	1.357
B2-C4	1.540
C4#C5	1.213
C5-C6	1.465
C6-C7	1.537
C7-C8	1.528
C8-C9	1.528
C9-C10	1.524
C10-C11	1.519
C11-O12	1.422
O12-C6	1.417

angle	value (degrees)
O1-B2-O3	116.5
O1-B2-C4	122.1
O3-B2-C4	121.5
B2-C4-C5	177.9
C4-C5-C6	178.9
C5-C6-C7	110.7
C5-C6-O12	106.1
C7-C6-O12	114.1
C6-C7-C8	113.8
C7-C8-C9	112.3
C8-C9-C10	115.0
C9-C10-C11	114.7
C10-C11-O12	110.6
C11-O12-C6	115.4

OB(O)C#CCc1cn[nH]n1:

bond	length (Å)
O1-B2	1.357
B2-O3	1.357
B2-C4	1.541
C4#C5	1.212
C5-C6	1.461
C6-C7	1.497
C7:C8	1.401
C8:N9	1.333
N9:N10	1.320
N10:N11	1.323
N11:C7	1.333

angle	value (degrees)
O1-B2-O3	116.5
O1-B2-C4	121.9
O3-B2-C4	121.6
B2-C4-C5	179.2
C4-C5-C6	178.9
C5-C6-C7	112.2
C6-C7-C8	130.4
C6-C7-N11	121.2
C8-C7-N11	108.4
C7-C8-N9	108.7
C8-N9-N10	103.0
N9-N10-N11	116.8
N10-N11-C7	103.1

OB(O)/C(=C(/c1ccn[nH]1)C(F)F)c1cccnc1:

bond	length (Å)
O1-B2	1.361
B2-O3	1.362
B2-C4	1.583
C4=C5	1.355
C5-C6	1.467
C6:C7	1.387
C7:C8	1.402
C8:N9	1.332
N9:N10	1.336
C5-C11	1.505
C11-F12	1.377
C11-F13	1.356
C4-C14	1.489
C14:C15	1.396
C15:C16	1.385
C16:C17	1.392
C17:N18	1.334
N18:C19	1.336
N10:C6	1.360
C19:C14	1.396

angle	value (degrees)
O1-B2-O3	117.1
O1-B2-C4	120.6
O3-B2-C4	122.3
B2-C4-C5	126.6
B2-C4-C14	114.2
C5-C4-C14	119.2
C4-C5-C6	124.0
C4-C5-C11	121.3
C6-C5-C11	114.7
C5-C6-C7	132.0
C5-C6-N10	122.5
C7-C6-N10	105.4
C6-C7-C8	104.9
C7-C8-N9	111.8

OB(O)/C(=N/[C@H]1CCC[C@@]2(C(F)(F)F)SCC[C@@H]12)n1cncn1:

bond	length (Å)
O1-B2	1.348
B2-O3	1.356
B2-C4	1.595
C4=N5	1.275
N5-C6	1.458
C6-C7	1.523
C7-C8	1.522
C8-C9	1.526
C9-C10	1.540
C10-C11	1.527
C11-F12	1.345
C11-F13	1.332
C11-F14	1.340
C10-S15	1.841
S15-C16	1.818
C16-C17	1.519
C17-C18	1.527
C4-N19	1.419
N19:C20	1.360
C20:N21	1.310
N21:C22	1.365
C22:N23	1.314
C18-C6	1.538
N23:N19	1.366
C18-C10	1.545

angle	value (degrees)
O1-B2-O3	121.9
O1-B2-C4	116.8
O3-B2-C4	121.3
B2-C4-N5	113.7
B2-C4-N19	120.2
N5-C4-N19	126.1
C4-N5-C6	125.4
N5-C6-C7	108.1
N5-C6-C18	108.9
C7-C6-C18	112.7
C6-C7-C8	110.1
C7-C8-C9	110.2
C8-C9-C10	114.6
C9-C10-C11	110.9